Vibrations, computed (gas phase, harmonic)

**CN([C@H]1OCCCS1)[C@]12CCCCN[C@@]1(F)CCNC2, C14H26FN3OS**

Vibrational wavenumbers, cm⁻¹: 45, 54, 63, 103, 108, 164, 169, 177, 196, 210, 235, 241, 253, 269, 278, 302, 330, 344, 366, 372, 385, 401, 405, 422, 436, 482, 499, 529, 551, 577, 597, 618, 633, 680, 707, 736, 776, 792, 808, 817, 832, 862, 883, 900, 910, 927, 936, 956, 961, 980, 999, 1021, 1029, 1046, 1056, 1069, 1082, 1087, 1104, 1110, 1135, 1155, 1156, 1164, 1180, 1192, 1198, 1201, 1223, 1241, 1253, 1261, 1268, 1284, 1298, 1304, 1313, 1322, 1323, 1349, 1356, 1359, 1364, 1371, 1378, 1397, 1403, 1408, 1409, 1417, 1433, 1453, 1472, 1480, 1487, 1491, 1491, 1496, 1504, 1508, 1511, 1515, 1521, 1523, 1537, 1542, 2966, 3010, 3014, 3020, 3026, 3036, 3040, 3042, 3052, 3058, 3059, 3069, 3079, 3080, 3087, 3088, 3088, 3097, 3108, 3108, 3125, 3126, 3135, 3189, 3532, 3536
Zero-point energy: 11.115 eV
Entropy at 298.15 K (vibrations below 60 cm^-1 counted as 60): 571.7 J/(mol K)
Rotational constants (GHz): 0.606, 0.219, 0.203

**CN([C@H]1OCNCC[C@H]2CCO[C@H]21)[C@]12CCC[C@H](C(F)F)[C@H]1NC2, C17H29F2N3O2**

Vibrational wavenumbers, cm⁻¹: 28, 38, 43, 60, 70, 89, 100, 126, 128, 140, 159, 172, 191, 202, 221, 238, 253, 272, 279, 292, 311, 318, 335, 343, 376, 396, 410, 453, 484, 508, 520, 545, 561, 584, 600, 654, 678, 710, 726, 754, 759, 773, 778, 834, 846, 856, 859, 866, 890, 894, 924, 936, 961, 965, 970, 985, 993, 1013, 1022, 1035, 1038, 1044, 1062, 1068, 1076, 1091, 1102, 1111, 1118, 1124, 1134, 1149, 1155, 1158, 1166, 1173, 1176, 1194, 1202, 1209, 1219, 1223, 1238, 1247, 1257, 1264, 1276, 1293, 1299, 1303, 1316, 1321, 1325, 1329, 1346, 1350, 1354, 1356, 1372, 1374, 1380, 1382, 1390, 1394, 1398, 1405, 1407, 1413, 1421, 1447, 1455, 1463, 1486, 1490, 1496, 1498, 1503, 1504, 1506, 1508, 1520, 1524, 1534, 1537, 2961, 2964, 2987, 3015, 3032, 3037, 3037, 3040, 3041, 3050, 3055, 3056, 3062, 3066, 3067, 3070, 3075, 3081, 3094, 3097, 3102, 3103, 3103, 3106, 3114, 3117, 3170, 3547, 3567
Zero-point energy: 12.709 eV
Entropy at 298.15 K (vibrations below 60 cm^-1 counted as 60): 648.0 J/(mol K)
Rotational constants (GHz): 0.487, 0.135, 0.124